# Calculated conformers (gas phase, atoms numbered as in the SMILES, hydrogens last, from a machine-learned potential, ±0.1 kcal/mol)

## O=[N+]([O-])[C@@H]1CCC[C@H]2CCC[C@@H]21

{"conformer": "1", "shape": "O1-N2-C4-C5 47°; N2 on C4 axial; C9 on C8 equatorial; C11 on C12 equatorial", "delta_e_kcal_per_mol": 0.00}
{"conformer": "2", "shape": "O1-N2-C4-C5 48°", "delta_e_kcal_per_mol": 4.36}

## O=[N+]([O-])[C@@H]1CCC[C@H]2CCC[C@H]21

{"conformer": "1", "shape": "O1-N2-C4-C5 62°; N2 on C4 equatorial; C9 on C8 axial; C11 on C12 equatorial", "delta_e_kcal_per_mol": 0.00}
{"conformer": "2", "shape": "O1-N2-C4-C5 110°; N2 on C4 axial; C9 on C8 equatorial; C11 on C12 axial", "delta_e_kcal_per_mol": 0.96}
{"conformer": "3", "shape": "O1-N2-C4-C5 58°", "delta_e_kcal_per_mol": 3.13}
{"conformer": "4", "shape": "O1-N2-C4-C5 -136°", "delta_e_kcal_per_mol": 5.95}

## OCc1nccc(-c2ccc(Cl)cc2)n1

{"conformer": "1", "shape": "H16-O1-C2-C3 -3°; O1-C2-C3-N4 2°; C6-C7-C8-C9 21°; hydrogen bond O1-H···N4 2.02 Å", "delta_e_kcal_per_mol": 0.00}
{"conformer": "2", "shape": "H16-O1-C2-C3 -2°; O1-C2-C3-N4 180°; C6-C7-C8-C9 -25°; hydrogen bond O1-H···N15 2.02 Å", "delta_e_kcal_per_mol": 0.24}
{"conformer": "3", "shape": "H16-O1-C2-C3 -177°; O1-C2-C3-N4 -101°; C6-C7-C8-C9 -19°", "delta_e_kcal_per_mol": 5.09}
{"conformer": "4", "shape": "H16-O1-C2-C3 -177°; O1-C2-C3-N4 89°; C6-C7-C8-C9 -20°", "delta_e_kcal_per_mol": 5.29}

## C=CC(=C)c1ccccc1

{"conformer": "1", "shape": "C1-C2-C3-C4 -180°; C2-C3-C5-C6 90°", "delta_e_kcal_per_mol": 0.00}
{"conformer": "2", "shape": "C1-C2-C3-C4 40°; C2-C3-C5-C6 33°", "delta_e_kcal_per_mol": 0.74}

## COc1ccc(/C=C(/F)C2CC2)cc1

{"conformer": "1", "shape": "C1-O2-C3-C4 0°; C5-C6-C7-C8 -141°; C7-C8-C10-C11 153°", "delta_e_kcal_per_mol": 0.00}
{"conformer": "2", "shape": "C1-O2-C3-C4 180°; C5-C6-C7-C8 -141°; C7-C8-C10-C11 153°", "delta_e_kcal_per_mol": 0.01}
{"conformer": "3", "shape": "C1-O2-C3-C4 1°; C5-C6-C7-C8 -147°; C7-C8-C10-C11 42°", "delta_e_kcal_per_mol": 0.96}
{"conformer": "4", "shape": "C1-O2-C3-C4 0°; C5-C6-C7-C8 -37°; C7-C8-C10-C11 -41°", "delta_e_kcal_per_mol": 1.02}

## COc1ccc(/C=C(\F)C2CC2)cc1

{"conformer": "1", "shape": "C1-O2-C3-C4 -1°; C5-C6-C7-C8 -14°; C7-C8-C10-C11 142°", "delta_e_kcal_per_mol": 0.00}
{"conformer": "2", "shape": "C1-O2-C3-C4 2°; C5-C6-C7-C8 2°; C7-C8-C10-C11 27°", "delta_e_kcal_per_mol": 0.74}
{"conformer": "3", "shape": "C1-O2-C3-C4 0°; C5-C6-C7-C8 -179°; C7-C8-C10-C11 27°", "delta_e_kcal_per_mol": 0.77}